Heats of reaction, computed (gas phase, 298.15 K, from a machine-learned potential, ±0.6 kcal/mol)

reaction: type; reaction enthalpy (kcal/mol)
C=CC(CN)SC#N + chlorine (ClCl) = C=CC(Cl)(CN)SC#N + hydrogen chloride (Cl): chlorination of a saturated carbon; -27.4
C=CC(CN)SC#N + methane (C) = propene (C=CC) + N#CSCCN: exchange of groups with methane; 4.0
C=CC(COC)SC#N + methane (C) = C=CCSC#N + CCOC: exchange of groups with methane; 3.9
C=CC(COC)SC#N + hydrogen bromide (Br) = COCC(CCBr)SC#N: addition of hydrogen bromide to the C=C bond; -17.1
C=CC(O)SC#N = C=CC(=O)SC#N + hydrogen ([H][H]): loss of hydrogen from the alcohol; 12.5
C=CC(O)SC#N + water (O) = CC(O)C(O)SC#N: addition of water to the C=C bond; -14.1